## Bonds broken and formed (computed, gas phase, 298.15 K, bond dissociation enthalpies in kJ/mol, ±1.9 kJ/mol)

CC(CO)CCBr + hydrogen bromide, Br → OCC(Br)CCBr + methane, C; broken C-C in CC(CO)CCBr 373.1, Br-H in hydrogen bromide, Br 364.7; formed C-Br in OCC(Br)CCBr 301.1, C-H in methane, C 438.0; ΔH 737.8 - 739.1 = -1.3 kJ/mol